Proton affinities (computed, gas phase, 298.15 K, machine-learned potential, ±0.02 eV)

COc1cc(Br)n[nH]1

| ion formed | atom | proton affinity (eV) |
| --- | --- | --- |
| COc1cc(Br)[nH+][nH]1 | N | 9.356 |
| C[OH+]c1cc(Br)n[nH]1 | O | 7.313 |

COc1cc(C#N)[nH]n1

| ion formed | atom | proton affinity (eV) |
| --- | --- | --- |
| COc1cc(C#N)[nH][nH+]1 | N | 8.847 |
| COc1cc(C#[NH+])[nH]n1 | N | 8.097 |
| C[OH+]c1cc(C#N)[nH]n1 | O | 7.569 |

COc1cc(C(C)C)[nH]n1

| ion formed | atom | proton affinity (eV) |
| --- | --- | --- |
| COc1cc(C(C)C)[nH][nH+]1 | N | 9.716 |
| C[OH+]c1cc(C(C)C)[nH]n1 | O | 8.216 |

COc1cc(C(C)C)n[nH]1

| ion formed | atom | proton affinity (eV) |
| --- | --- | --- |
| COc1cc(C(C)C)[nH+][nH]1 | N | 9.805 |
| C[OH+]c1cc(C(C)C)n[nH]1 | O | 7.625 |

COc1cc(C)[nH]n1

| ion formed | atom | proton affinity (eV) |
| --- | --- | --- |
| COc1cc(C)[nH][nH+]1 | N | 9.635 |
| C[OH+]c1cc(C)[nH]n1 | O | 8.164 |

COc1cc(C2CC2)n[nH]1

| ion formed | atom | proton affinity (eV) |
| --- | --- | --- |
| COc1cc(C2CC2)[nH+][nH]1 | N | 9.829 |
| C[OH+]c1cc(C2CC2)n[nH]1 | O | 7.633 |

COc1cc(Cc2ccccc2)[nH]n1

| ion formed | atom | proton affinity (eV) |
| --- | --- | --- |
| COc1cc(Cc2ccccc2)[nH][nH+]1 | N | 9.808 |
| C[OH+]c1cc(Cc2ccccc2)[nH]n1 | O | 8.267 |

COc1cc(N(C)C)n[nH]1

| ion formed | atom | proton affinity (eV) |
| --- | --- | --- |
| COc1cc(N(C)C)[nH+][nH]1 | N | 10.113 |
| COc1cc([NH+](C)C)n[nH]1 | N | 9.844 |
| C[OH+]c1cc(N(C)C)n[nH]1 | O | 7.710 |